Isomers of C60 with a closed shell (machine-learned potential, ±17 kJ/mol), calculated:

cage	pairs of pentagons that share an edge	roundness (shortest over longest axis)	energy above the lowest C60 cage with a closed shell (kJ/mol)
C60 no. 1035	6	0.77	510
C60 no. 1736	5	0.79	523
C60 no. 1552	6	0.76	567
C60 no. 1460	6	0.73	613
C60 no. 1302	7	0.74	679
C60 no. 663	8	0.74	745
C60 no. 1019	8	0.77	763
C60 no. 733	8	0.64	874
C60 no. 122	9	0.63	891
C60 no. 603	9	0.67	898
C60 no. 472	10	0.63	906
C60 no. 1080	10	0.69	980